Enthalpies of homolysis of CPC1CC1, calculated (gas phase, 298.15 K, ±1.7 kJ/mol)

bond: radicals formed; enthalpy of homolysis (kJ/mol)
- C-H: CPC1[CH]C1 + hydrogen atom ([H]); 453.9
- C-H: CP[C]1CC1 + hydrogen atom ([H]); 424.4
- C-H: [CH2]PC1CC1 + hydrogen atom ([H]); 408.4
- C-P: C[PH] + [CH]1CC1; 341.4
- P-H: C[P]C1CC1 + hydrogen atom ([H]); 337.1
- C-P: methyl radical ([CH3]) + [PH]C1CC1; 302.4